Calculated conformers (gas phase, atoms numbered as in the SMILES, hydrogens last, ±0.4 kJ/mol):

C#C[SiH2]Cc1ccc(OC)cc1

{"conformer": "1", "shape": "C2-Si3-C4-C5 -180°; Si3-C4-C5-C6 88°; C7-C8-O9-C10 179°", "relative_energy_kj_per_mol": 0.0}
{"conformer": "2", "shape": "C2-Si3-C4-C5 63°; Si3-C4-C5-C6 89°; C7-C8-O9-C10 0°", "relative_energy_kj_per_mol": 0.2}
{"conformer": "3", "shape": "C2-Si3-C4-C5 -64°; Si3-C4-C5-C6 89°; C7-C8-O9-C10 1°", "relative_energy_kj_per_mol": 0.2}

C#C[SiH2]Cc1cccs1

{"conformer": "1", "shape": "C2-Si3-C4-C5 -179°; Si3-C4-C5-C6 89°", "relative_energy_kj_per_mol": 0.0}
{"conformer": "2", "shape": "C2-Si3-C4-C5 -64°; Si3-C4-C5-C6 86°", "relative_energy_kj_per_mol": 0.2}

C1CC(C[SiH2]C2CC2)C1

{"conformer": "1", "shape": "C2-C3-C4-Si5 -66°; C3-C4-Si5-C6 -58°; C4-Si5-C6-C7 85°", "relative_energy_kj_per_mol": 0.0}
{"conformer": "2", "shape": "C2-C3-C4-Si5 176°; C3-C4-Si5-C6 -61°; C4-Si5-C6-C7 92°", "relative_energy_kj_per_mol": 0.9}
{"conformer": "3", "shape": "C2-C3-C4-Si5 -69°; C3-C4-Si5-C6 60°; C4-Si5-C6-C7 78°", "relative_energy_kj_per_mol": 1.1}
{"conformer": "4", "shape": "C2-C3-C4-Si5 -67°; C3-C4-Si5-C6 -60°; C4-Si5-C6-C7 -148°", "relative_energy_kj_per_mol": 1.4}
{"conformer": "5", "shape": "C2-C3-C4-Si5 172°; C3-C4-Si5-C6 -180°; C4-Si5-C6-C7 154°", "relative_energy_kj_per_mol": 1.8}

C1CC([SiH2]C[C@@H]2CO2)C1

{"conformer": "1", "shape": "C2-C3-Si4-C5 -168°; C3-Si4-C5-C6 -60°; Si4-C5-C6-C7 140°", "relative_energy_kj_per_mol": 0.0}
{"conformer": "2", "shape": "C2-C3-Si4-C5 -178°; C3-Si4-C5-C6 61°; Si4-C5-C6-C7 -90°", "relative_energy_kj_per_mol": 0.5}
{"conformer": "3", "shape": "C2-C3-Si4-C5 175°; C3-Si4-C5-C6 -58°; Si4-C5-C6-C7 -91°", "relative_energy_kj_per_mol": 1.6}
{"conformer": "4", "shape": "C2-C3-Si4-C5 -63°; C3-Si4-C5-C6 -60°; Si4-C5-C6-C7 -90°", "relative_energy_kj_per_mol": 2.1}
{"conformer": "5", "shape": "C2-C3-Si4-C5 -66°; C3-Si4-C5-C6 -180°; Si4-C5-C6-C7 -91°", "relative_energy_kj_per_mol": 2.2}

C=C(C)C[SiH2]C#N

{"conformer": "1", "shape": "C1-C2-C4-Si5 91°; C2-C4-Si5-C6 -69°", "relative_energy_kj_per_mol": 0.0}
{"conformer": "2", "shape": "C1-C2-C4-Si5 89°; C2-C4-Si5-C6 171°", "relative_energy_kj_per_mol": 0.2}
{"conformer": "3", "shape": "C1-C2-C4-Si5 -1°; C2-C4-Si5-C6 -180°", "relative_energy_kj_per_mol": 4.7}
{"conformer": "4", "shape": "C1-C2-C4-Si5 -4°; C2-C4-Si5-C6 -65°", "relative_energy_kj_per_mol": 5.8}

C=C(C)C[SiH2]C1CC1

{"conformer": "1", "shape": "C1-C2-C4-Si5 93°; C2-C4-Si5-C6 -62°; C4-Si5-C6-C7 -152°", "relative_energy_kj_per_mol": 0.0}
{"conformer": "2", "shape": "C1-C2-C4-Si5 -90°; C2-C4-Si5-C6 -54°; C4-Si5-C6-C7 84°", "relative_energy_kj_per_mol": 0.3}
{"conformer": "3", "shape": "C1-C2-C4-Si5 93°; C2-C4-Si5-C6 171°; C4-Si5-C6-C7 -152°", "relative_energy_kj_per_mol": 2.0}
{"conformer": "4", "shape": "C1-C2-C4-Si5 114°; C2-C4-Si5-C6 -63°; C4-Si5-C6-C7 -25°", "relative_energy_kj_per_mol": 3.3}
{"conformer": "5", "shape": "C1-C2-C4-Si5 96°; C2-C4-Si5-C6 179°; C4-Si5-C6-C7 -31°", "relative_energy_kj_per_mol": 4.3}